## Conformers (computed, isolated molecules, atoms numbered as in the SMILES, hydrogens last, ±0.4 kJ/mol)

### O=[N+]([O-])[C@H]1CCN[C@@H]1Cc1ccc2ncnnc2c1

conformer: shape | relative energy (kJ/mol)
- 1: O1-N2-C4-C5 152°; N7-C8-C9-C10 67°; C8-C9-C10-C11 82° | 0.0
- 2: O1-N2-C4-C5 -36°; N7-C8-C9-C10 -63°; C8-C9-C10-C11 -93° | 0.3
- 3: O1-N2-C4-C5 -57°; N7-C8-C9-C10 -178°; C8-C9-C10-C11 -66° | 2.9

### Br[C@H]1CCN=N1

- 1: differs in other angles | 0.0
- 2: differs in other angles | 4.5